Conformers, calculated (gas phase, atoms numbered as in the SMILES, hydrogens last, from a machine-learned potential, ±0.1 kcal/mol)

CS[C@@H]1C(=O)NC(=O)[C@H]1SC

conformer,shape,energy above the lowest (kcal/mol)
1,C1-S2-C3-C4 -67°; C7-C9-S10-C11 -67°,0.00
2,C1-S2-C3-C4 -68°; C7-C9-S10-C11 54°,1.32
3,C1-S2-C3-C4 -69°; C7-C9-S10-C11 -176°,1.96
4,C1-S2-C3-C4 53°; C7-C9-S10-C11 53°,2.60
5,C1-S2-C3-C4 -177°; C7-C9-S10-C11 51°,3.08

[N-]=[N+]=Cc1ncccc1C(=O)O

conformer,shape,energy above the lowest (kcal/mol)
1,N2-C3-C4-N5 0°; C8-C9-C10-O11 -180°; C9-C10-O12-H17 -180°,0.00
2,N2-C3-C4-N5 0°; C8-C9-C10-O11 0°; C9-C10-O12-H17 180°,1.90
3,N2-C3-C4-N5 159°; C8-C9-C10-O11 154°; C9-C10-O12-H17 177°,5.26
4,N2-C3-C4-N5 2°; C8-C9-C10-O11 152°; C9-C10-O12-H17 -10°,6.57

COCCC(=N)S(C)(=O)=O

conformer,shape,energy above the lowest (kcal/mol)
1,C1-O2-C3-C4 176°; O2-C3-C4-C5 -65°; C3-C4-C5-N6 -64°; C4-C5-S7-C8 -70°; hydrogen bond N6-H···O9 2.22 Å,0.00
2,C1-O2-C3-C4 -175°; O2-C3-C4-C5 65°; C3-C4-C5-N6 -74°; C4-C5-S7-C8 -178°,0.57
3,C1-O2-C3-C4 175°; O2-C3-C4-C5 -64°; C3-C4-C5-N6 78°; C4-C5-S7-C8 178°,0.58
4,C1-O2-C3-C4 176°; O2-C3-C4-C5 -66°; C3-C4-C5-N6 65°; C4-C5-S7-C8 178°,0.60
5,C1-O2-C3-C4 180°; O2-C3-C4-C5 -180°; C3-C4-C5-N6 -85°; C4-C5-S7-C8 70°; hydrogen bond N6-H···O10 2.22 Å,1.98

C#CN(O)c1nc(NC(=O)CCC)oc1O

conformer,shape,energy above the lowest (kcal/mol)
1,C2-N3-O4-H18 -114°; C2-N3-C5-N6 67°; N6-C7-N8-C9 -2°; C7-N8-C9-O10 179°; N8-C9-C11-C12 -179°; hydrogen bond O16-H···O4 2.10 Å,0.00
2,C2-N3-O4-H18 -114°; C2-N3-C5-N6 68°; N6-C7-N8-C9 -5°; C7-N8-C9-O10 178°; N8-C9-C11-C12 -171°; hydrogen bond O16-H···O4 2.10 Å,0.04
3,C2-N3-O4-H18 115°; C2-N3-C5-N6 -71°; N6-C7-N8-C9 -169°; C7-N8-C9-O10 176°; N8-C9-C11-C12 179°; hydrogen bond O16-H···O4 2.10 Å,1.51
4,C2-N3-O4-H18 58°; C2-N3-C5-N6 20°; N6-C7-N8-C9 -5°; C7-N8-C9-O10 -178°; N8-C9-C11-C12 80°; hydrogen bond O16-H···O4 2.24 Å,1.64
5,C2-N3-O4-H18 57°; C2-N3-C5-N6 21°; N6-C7-N8-C9 -7°; C7-N8-C9-O10 -173°; N8-C9-C11-C12 78°; hydrogen bond O16-H···O4 2.23 Å,2.31